## Effects of one substituent (computed, gas phase, 298.15 K, from a machine-learned potential, ±0.6 kcal/mol)

### Bond dissociation enthalpy

substituent: molecule | product | bond dissociation enthalpy (kcal/mol)
bromo: N#Cc1ccc(COC(=S)CBr)cc1 | N#Cc1ccc(COC(=S)[CH]Br)cc1 + [H] | 86.8
methylsulfinyl: CS(=O)CC(=S)OCc1ccc(C#N)cc1 | CS(=O)[CH]C(=S)OCc1ccc(C#N)cc1 + [H] | 92.6
dihydroxyboryl: N#Cc1ccc(COC(=S)CB(O)O)cc1 | N#Cc1ccc(COC(=S)[CH]B(O)O)cc1 + [H] | 87.4
H: CC(=S)OCc1ccc(C#N)cc1 | [CH2]C(=S)OCc1ccc(C#N)cc1 + [H] | 91.1
isopropyl: CC(C)CC(=S)OCc1ccc(C#N)cc1 | CC(C)[CH]C(=S)OCc1ccc(C#N)cc1 + [H] | 88.1

H: CCCCCSC | CCCC[CH]SC + [H] | 92.6
acetamido: CSCCCCCNC(C)=O | CS[CH]CCCCNC(C)=O + [H] | 91.7
carbamoyl: CSCCCCCC(N)=O | CS[CH]CCCCC(N)=O + [H] | 92.9
nitro: CSCCCCC[N+](=O)[O-] | CS[CH]CCCC[N+](=O)[O-] + [H] | 92.3
tert-butyl: CSCCCCCC(C)(C)C | CS[CH]CCCCC(C)(C)C + [H] | 92.9

### Proton affinity

substituent: molecule | product | proton affinity (kcal/mol)
carbamoyl: NC(=O)CSCCc1ccccc1 | NC(=O)C[SH+]CCc1ccccc1 | 208.1
methoxy: COCSCCc1ccccc1 | COC[SH+]CCc1ccccc1 | 207.4
acetyl: CC(=O)CSCCc1ccccc1 | CC(=O)C[SH+]CCc1ccccc1 | 207.6
vinyl: C=CCSCCc1ccccc1 | C=CC[SH+]CCc1ccccc1 | 207.9
tert-butyl: CC(C)(C)CSCCc1ccccc1 | CC(C)(C)C[SH+]CCc1ccccc1 | 211.8